Conformers, calculated (isolated molecules, atoms numbered as in the SMILES, hydrogens last, ±0.1 kcal/mol):

O=C(O)CCSCc1ccncc1

conformer	shape	ΔE (kcal/mol)
1	O1-C2-O3-H14 1°; O1-C2-C4-C5 20°; C2-C4-C5-S6 72°; C4-C5-S6-C7 -100°; C5-S6-C7-C8 -59°	0.00
2	O1-C2-O3-H14 1°; O1-C2-C4-C5 8°; C2-C4-C5-S6 -177°; C4-C5-S6-C7 -67°; C5-S6-C7-C8 -55°	0.97
3	O1-C2-O3-H14 0°; O1-C2-C4-C5 45°; C2-C4-C5-S6 62°; C4-C5-S6-C7 66°; C5-S6-C7-C8 56°	0.99
4	O1-C2-O3-H14 -1°; O1-C2-C4-C5 -11°; C2-C4-C5-S6 175°; C4-C5-S6-C7 -94°; C5-S6-C7-C8 59°	1.05
5	O1-C2-O3-H14 -1°; O1-C2-C4-C5 79°; C2-C4-C5-S6 179°; C4-C5-S6-C7 -70°; C5-S6-C7-C8 -58°	1.66

C=C[C@@H]1C[C@@H](C(C)C)C(=O)O1

conformer	shape	ΔE (kcal/mol)
1	C1-C2-C3-C4 114°; C4-C5-C6-C7 58°	0.00
2	C1-C2-C3-C4 114°; C4-C5-C6-C7 -172°	0.46
3	C1-C2-C3-C4 -117°; C4-C5-C6-C7 -71°	0.84
4	C1-C2-C3-C4 -122°; C4-C5-C6-C7 59°	1.01
5	C1-C2-C3-C4 -118°; C4-C5-C6-C7 60°	1.32